## Calculated enthalpies of homolysis (isolated molecules, 298.15 K, some bonds left out, ±0.5 kcal/mol)

### CN(C)CC=CC[N+](=O)[O-]

bond: radicals formed | enthalpy of homolysis (kcal/mol)
C-N: methyl radical ([CH3]) + C[N]CC=CC[N+](=O)[O-] | 79.2
C-N: C[N]C + [CH2]C=CC[N+](=O)[O-] | 65.4
C-C: [CH2]N(C)C + [CH]=CC[N+](=O)[O-] | 94.2
C-C: [CH]=CCN(C)C + [CH2][N+](=O)[O-] | 101.5
C-H: [CH2]N(C)CC=CC[N+](=O)[O-] + hydrogen atom ([H]) | 92.9
C-H: CN(C)[CH]C=CC[N+](=O)[O-] + hydrogen atom ([H]) | 80.4
C-H: CN(C)C[C]=CC[N+](=O)[O-] + hydrogen atom ([H]) | 109.6
C-H: CN(C)CC=[C]C[N+](=O)[O-] + hydrogen atom ([H]) | 111.1
C-H: CN(C)CC=C[CH][N+](=O)[O-] + hydrogen atom ([H]) | 83.5
C-N: [CH2]C=CCN(C)C + O=[N+][O-] | 46.5

### COC(=O)C1CC(NC(C)=O)C(=O)O1

C-O: methyl radical ([CH3]) + CC(=O)NC1CC(C([O])=O)OC1=O | 90.5
C-O: methoxy radical (C[O]) + CC(=O)NC1CC([C]=O)OC1=O | 101.5
C-C: CO[C]=O + CC(=O)NC1C[CH]OC1=O | 89.7
C-N: COC(=O)C1C[CH]C(=O)O1 + CC([NH])=O | 92.2
C-N: COC(=O)C1CC([NH])C(=O)O1 + acetyl radical (C[C]=O) | 96.9
C-C: COC(=O)C1CC(N[C]=O)C(=O)O1 + methyl radical ([CH3]) | 89.9
C-H: [CH2]OC(=O)C1CC(NC(C)=O)C(=O)O1 + hydrogen atom ([H]) | 100.8
C-H: COC(=O)[C]1CC(NC(C)=O)C(=O)O1 + hydrogen atom ([H]) | 90.9
C-H: COC(=O)C1[CH]C(NC(C)=O)C(=O)O1 + hydrogen atom ([H]) | 101.8
C-H: COC(=O)C1C[C](NC(C)=O)C(=O)O1 + hydrogen atom ([H]) | 85.1
N-H: COC(=O)C1CC([N]C(C)=O)C(=O)O1 + hydrogen atom ([H]) | 108.4
C-H: [CH2]C(=O)NC1CC(C(=O)OC)OC1=O + hydrogen atom ([H]) | 98.4

### C=CC(C)CCOC

C-C: vinyl radical ([CH]=C) + C[CH]CCOC | 99.7
C-C: C=C[CH]CCOC + methyl radical ([CH3]) | 75.6
C-C: C=C[CH]C + [CH2]COC | 74.8
C-C: [CH2]C(C)C=C + [CH2]OC | 87.5
C-O: [CH2]CC(C)C=C + methoxy radical (C[O]) | 86.2
C-O: C=CC(C)CC[O] + methyl radical ([CH3]) | 83.8
C-H: [CH]=CC(C)CCOC + hydrogen atom ([H]) | 111.2
C-H: C=[C]C(C)CCOC + hydrogen atom ([H]) | 107.7
C-H: C=C[C](C)CCOC + hydrogen atom ([H]) | 84.1
C-H: [CH2]C(C=C)CCOC + hydrogen atom ([H]) | 101.9
C-H: C=CC(C)[CH]COC + hydrogen atom ([H]) | 100.4
C-H: C=CC(C)C[CH]OC + hydrogen atom ([H]) | 95.2
C-H: [CH2]OCCC(C)C=C + hydrogen atom ([H]) | 96.8

### COC(C)=NCN(C)C

C-O: methyl radical ([CH3]) + CC([O])=NCN(C)C | 71.6
C-O: methoxy radical (C[O]) + C[C]=NCN(C)C | 95.9
C-C: CO[C]=NCN(C)C + methyl radical ([CH3]) | 94.5
C-N: COC(C)=[N] + [CH2]N(C)C | 74.2
C-N: [CH2]N=C(C)OC + C[N]C | 71.0
C-N: C[N]CN=C(C)OC + methyl radical ([CH3]) | 80.1
C-H: [CH2]OC(C)=NCN(C)C + hydrogen atom ([H]) | 99.0
C-H: [CH2]C(=NCN(C)C)OC + hydrogen atom ([H]) | 95.5
C-H: COC(C)=N[CH]N(C)C + hydrogen atom ([H]) | 82.0
C-H: [CH2]N(C)CN=C(C)OC + hydrogen atom ([H]) | 93.3

### CC(=O)OCOC(=O)C(N)N

C-C: methyl radical ([CH3]) + NC(N)C(=O)OCO[C]=O | 95.4
C-O: acetyl radical (C[C]=O) + NC(N)C(=O)OC[O] | 96.5
C-O: CC([O])=O + [CH2]OC(=O)C(N)N | 90.1
C-O: CC(=O)OC[O] + NC(N)[C]=O | 95.9
C-C: CC(=O)OCO[C]=O + N[CH]N | 85.7
C-N: CC(=O)OCOC(=O)[CH]N + amino radical ([NH2]) | 68.9
C-H: [CH2]C(=O)OCOC(=O)C(N)N + hydrogen atom ([H]) | 98.6
C-H: CC(=O)O[CH]OC(=O)C(N)N + hydrogen atom ([H]) | 101.5
C-H: CC(=O)OCOC(=O)[C](N)N + hydrogen atom ([H]) | 74.0
N-H: CC(=O)OCOC(=O)C([NH])N + hydrogen atom ([H]) | 103.0

### CC(CCS)P(=O)(O)O

C-C: methyl radical ([CH3]) + O=P(O)(O)[CH]CCS | 85.7
C-C: C[CH]P(=O)(O)O + [CH2]CS | 86.4
C-C: [CH2]C(C)P(=O)(O)O + [CH2]S | 82.9
C-S: [CH2]CC(C)P(=O)(O)O + sulfanyl radical ([SH]) | 74.9
C-P: C[CH]CCS + O=[P](O)O | 90.1
O-P: CC(CCS)[P](=O)O + hydroxyl radical ([OH]) | 121.1
C-H: [CH2]C(CCS)P(=O)(O)O + hydrogen atom ([H]) | 100.8
C-H: C[C](CCS)P(=O)(O)O + hydrogen atom ([H]) | 94.2
C-H: CC([CH]CS)P(=O)(O)O + hydrogen atom ([H]) | 94.6
C-H: CC(C[CH]S)P(=O)(O)O + hydrogen atom ([H]) | 94.3
S-H: CC(CC[S])P(=O)(O)O + hydrogen atom ([H]) | 87.3
O-H: CC(CCS)P([O])(=O)O + hydrogen atom ([H]) | 115.1

### C#Cc1cccc(NCF)c1

C-C: [C]#C + FCNc1c[c]ccc1 | 139.6
C-N: C#Cc1c[c]ccc1 + [NH]CF | 102.1
C-N: C#Cc1cccc([NH])c1 + [CH2]F | 81.2
C-F: C#Cc1cccc(N[CH2])c1 + fluorine atom ([F]) | 109.2
C-H: [C]#Cc1cccc(NCF)c1 + hydrogen atom ([H]) | 130.7
C-H: C#Cc1[c]ccc(NCF)c1 + hydrogen atom ([H]) | 114.9
C-H: C#Cc1c[c]cc(NCF)c1 + hydrogen atom ([H]) | 112.8
C-H: C#Cc1cc[c]c(NCF)c1 + hydrogen atom ([H]) | 113.2
N-H: C#Cc1cccc([N]CF)c1 + hydrogen atom ([H]) | 92.5
C-H: C#Cc1cccc(N[CH]F)c1 + hydrogen atom ([H]) | 98.7
C-H: C#Cc1[c]c(NCF)ccc1 + hydrogen atom ([H]) | 114.2